## Bond dissociation enthalpy by substituent, computed (gas phase, 298.15 K, ±0.5 kcal/mol)

substituent	molecule	product	bond dissociation enthalpy (kcal/mol)
isopropyl	CC(C)CSCCl	CC(C)CS[CH]Cl + [H]	91.8
ethyl	CCCSCCl	CCCS[CH]Cl + [H]	91.8
aminomethyl	NCCSCCl	NCCS[CH]Cl + [H]	92.0
carbamoyl	NC(=O)CSCCl	NC(=O)CS[CH]Cl + [H]	92.8
cyclopropyl	ClCSCC1CC1	Cl[CH]SCC1CC1 + [H]	93.1
acetamido	CC(=O)NCSCCl	CC(=O)NCS[CH]Cl + [H]	93.1
bromo	ClCSCBr	Cl[CH]SCBr + [H]	94.0
methoxy	COCSCCl	COCS[CH]Cl + [H]	94.1

substituent	molecule	product	bond dissociation enthalpy (kcal/mol)
bromo	COOCC(O)CBr	COOC[CH]CBr + [OH]	93.9
hydroxymethyl	COOCC(O)CCO	COOC[CH]CCO + [OH]	96.0
methoxy	COCC(O)COOC	COC[CH]COOC + [OH]	97.5
H	COOCC(C)O	C[CH]COOC + [OH]	97.5
methyl	CCC(O)COOC	CC[CH]COOC + [OH]	97.6
hydroxy	COOCC(O)CO	COOC[CH]CO + [OH]	97.8
carboxy	COOCC(O)CC(=O)O	COOC[CH]CC(=O)O + [OH]	97.9
cyano	COOCC(O)CC#N	COOC[CH]CC#N + [OH]	97.9